# Computed enthalpies of homolysis (gas phase, 298.15 K, ±2 kJ/mol)

## COC(=O)c1cccc(CCCN)c1

bond: radicals formed, enthalpy of homolysis (kJ/mol)
C-O: [CH3] + NCCCc1cccc(C([O])=O)c1, 364.4
C-O: C[O] + NCCCc1cccc([C]=O)c1, 419.5
C-C: CO[C]=O + NCCCc1c[c]ccc1, 451.0
C-C: COC(=O)c1c[c]ccc1 + [CH2]CCN, 435.0
C-C: [CH2]c1cccc(C(=O)OC)c1 + [CH2]CN, 329.0
C-C: [CH2]Cc1cccc(C(=O)OC)c1 + [CH2]N, 348.3
C-N: [CH2]CCc1cccc(C(=O)OC)c1 + [NH2], 361.2
C-H: [CH2]OC(=O)c1cccc(CCCN)c1 + [H], 414.4
C-H: COC(=O)c1[c]ccc(CCCN)c1 + [H], 476.1
C-H: COC(=O)c1c[c]cc(CCCN)c1 + [H], 471.1
C-H: COC(=O)c1cc[c]c(CCCN)c1 + [H], 471.2
C-H: COC(=O)c1cccc([CH]CCN)c1 + [H], 370.7
C-H: COC(=O)c1cccc(C[CH]CN)c1 + [H], 416.3
C-H: COC(=O)c1cccc(CC[CH]N)c1 + [H], 385.4
N-H: COC(=O)c1cccc(CCC[NH])c1 + [H], 416.1
C-H: COC(=O)c1[c]c(CCCN)ccc1 + [H], 474.3

## SN1CCOC(c2ccccc2)C1

N-S: [SH] + c1ccc(C2C[N]CCO2)cc1, 251.7
C-C: SN1C[CH]OCC1 + [c]1ccccc1, 415.2
S-H: [S]N1CCOC(c2ccccc2)C1 + [H], 286.2
C-H: SN1[CH]COC(c2ccccc2)C1 + [H], 386.6
C-H: SN1C[CH]OC(c2ccccc2)C1 + [H], 397.4
C-H: SN1CCO[C](c2ccccc2)C1 + [H], 353.0
C-H: SN1CCOC(c2[c]cccc2)C1 + [H], 465.3
C-H: SN1CCOC(c2c[c]ccc2)C1 + [H], 460.6
C-H: SN1CCOC(c2cc[c]cc2)C1 + [H], 472.5
C-H: SN1[CH]C(c2ccccc2)OCC1 + [H], 388.7

## COCC#CC[Si](C)(C)C

C-O: [CH3] + C[Si](C)(C)CC#CC[O], 353.5
C-O: C[O] + [CH2]C#CC[Si](C)(C)C, 300.8
C-C: [CH2]OC + [C]#CC[Si](C)(C)C, 488.5
C-C: [C]#CCOC + [CH2][Si](C)(C)C, 523.8
C-Si: [CH2]C#CCOC + C[Si](C)C, 345.4
C-Si: COCC#CC[Si](C)C + [CH3], 389.1
C-H: [CH2]OCC#CC[Si](C)(C)C + [H], 403.6
C-H: CO[CH]C#CC[Si](C)(C)C + [H], 357.1
C-H: COCC#C[CH][Si](C)(C)C + [H], 368.5
C-H: [CH2][Si](C)(C)CC#CCOC + [H], 423.6